# Calculated reaction enthalpies from bond strengths (gas phase, 298.15 K, bond dissociation enthalpies in kcal/mol, ±0.6 kcal/mol)

O=Cc1cccc2ccccc12 + CCl -> Cc1cccc2ccccc12 + O=CCl
Broken: C-C in O=Cc1cccc2ccccc12 98.3, C-Cl in CCl 83.6
Formed: C-C in Cc1cccc2ccccc12 103.6, C-Cl in O=CCl 82.9
ΔH = 181.9 - 186.5 = -4.6 kcal/mol

O=[N+]([O-])c1cccc2ccccc12 + CCl -> Cc1ccc([N+](=O)[O-])c2ccccc12 + Cl
Broken: C-H in O=[N+]([O-])c1cccc2ccccc12 113.5, C-Cl in CCl 83.6
Formed: C-C in Cc1ccc([N+](=O)[O-])c2ccccc12 104.3, H-Cl in Cl 103.0
ΔH = 197.1 - 207.3 = -10.2 kcal/mol